Calculated reaction enthalpies from bond strengths (gas phase, 298.15 K, bond dissociation enthalpies in kcal/mol, ±0.5 kcal/mol):

FCC=CC(F)(F)F + N → NC=CC(F)(F)F + CF
Broken: C-C in FCC=CC(F)(F)F 104.1, N-H in N 107.2
Formed: C-N in NC=CC(F)(F)F 106.4, C-H in CF 101.0
ΔH = 211.3 - 207.4 = 3.9 kcal/mol

FCC=CC1CC1 + F → FCF + C=CC1CC1
Broken: C-C in FCC=CC1CC1 101.6, F-H in F 136.3
Formed: C-F in FCF 119.6, C-H in C=CC1CC1 110.3
ΔH = 237.9 - 229.9 = 8.0 kcal/mol

N#CC=CB(O)O + N → N#CN + C=CB(O)O
Broken: C-C in N#CC=CB(O)O 130.8, N-H in N 107.2
Formed: C-N in N#CN 116.9, C-H in C=CB(O)O 108.0
ΔH = 238.0 - 224.9 = 13.1 kcal/mol

N#CC=CC1CC1 + OO → N#CC=CC1CC1O + O
Broken: C-H in N#CC=CC1CC1 107.4, O-O in OO 50.1
Formed: C-O in N#CC=CC1CC1O 103.2, H-O in O 118.6
ΔH = 157.5 - 221.8 = -64.3 kcal/mol